Proton affinities, calculated (gas phase, 298.15 K, machine-learned potential, ±0.6 kcal/mol):

OB(O)n1nnnc1CCc1ccnnc1:

| ion formed | atom | proton affinity (kcal/mol) |
| --- | --- | --- |
| OB(O)n1nnnc1CCc1cc[nH+]nc1 | N | 226.0 |
| OB(O)n1nnnc1CCc1ccn[nH+]c1 | N | 224.5 |
| OB(O)n1nn[nH+]c1CCc1ccnnc1 | N | 209.1 |
| OB(O)n1n[nH+]nc1CCc1ccnnc1 | N | 206.3 |
| OB(O)n1[nH+]nnc1CCc1ccnnc1 | N | 199.3 |

OB(OCCl)n1ncnn1:

| ion formed | atom | proton affinity (kcal/mol) |
| --- | --- | --- |
| OB(OCCl)n1nc[nH+]n1 | N | 203.3 |
| OB(OCCl)n1ncn[nH+]1 | N | 195.0 |
| OB(OCCl)n1nnc[nH+]1 | N | 194.5 |
| OB([OH+]CCl)n1ncnn1 | O | 174.4 |
| [OH2+]B(OCCl)n1ncnn1 | O | 171.1 |